Conformers of O=S(=O)(Nc1cnccn1)c1ccccc1C(F)F (computed, isolated molecules, atoms numbered as in the SMILES, hydrogens last, machine-learned potential, ±0.4 kJ/mol):

conformer: shape, energy above the lowest (kJ/mol)
- 1: O1-S2-N4-C5 174°; S2-N4-C5-C6 48°; O1-S2-C11-C12 148°; C15-C16-C17-F18 -2°, 0.00
- 2: O1-S2-N4-C5 -60°; S2-N4-C5-C6 -169°; O1-S2-C11-C12 13°; C15-C16-C17-F18 -2°, 9.22
- 3: O1-S2-N4-C5 -44°; S2-N4-C5-C6 64°; O1-S2-C11-C12 -159°; C15-C16-C17-F18 21°, 12.46